## Calculated proton affinities (isolated molecules, 298.15 K, ±0.019 eV)

### CC(C)(C)C1CCO1

ion formed,atom,proton affinity (eV)
CC(C)(C)C1CC[OH+]1,O,8.775

### CC1CCO1

ion formed,atom,proton affinity (eV)
CC1CC[OH+]1,O,8.658

### CCC1CCO1

ion formed,atom,proton affinity (eV)
CCC1CC[OH+]1,O,8.717

### COC(=O)C1CCO1

ion formed,atom,proton affinity (eV)
COC(=[OH+])C1CCO1,O,8.905
COC(=O)C1CC[OH+]1,O,8.814
C[OH+]C(=O)C1CCO1,O,8.120

### CP(C)C1CCO1

ion formed,atom,proton affinity (eV)
C[PH+](C)C1CCO1,P,9.794
CP(C)C1CC[OH+]1,O,8.707

### CSC1CCO1

ion formed,atom,proton affinity (eV)
C[SH+]C1CCO1,S,8.673

### FC(F)(F)C1CCO1

ion formed,atom,proton affinity (eV)
FC(F)(F)C1CC[OH+]1,O,7.916

### FC(F)C1CCO1

ion formed,atom,proton affinity (eV)
FC(F)C1CC[OH+]1,O,8.225